# Electron affinities of radicals, calculated (gas phase, 298.15 K, machine-learned potential, ±2 kJ/mol)

{"radical": "[CH2]S(=O)(=O)N1CCC(S)CC1", "anion": "[CH2-]S(=O)(=O)N1CCC(S)CC1", "electron_affinity_kj_per_mol": 229}
{"radical": "CS(=O)(=O)N1CCC([S])CC1", "anion": "CS(=O)(=O)N1CCC([S-])CC1", "electron_affinity_kj_per_mol": 254}
{"radical": "O=C[CH]N=CCCl", "anion": "O=C[CH-]N=CCCl", "electron_affinity_kj_per_mol": 232}
{"radical": "CC[C](N)C(=O)OCC(=O)OC", "anion": "CC[C-](N)C(=O)OCC(=O)OC", "electron_affinity_kj_per_mol": 114}
{"radical": "CCC([NH])C(=O)OCC(=O)OC", "anion": "CCC([NH-])C(=O)OCC(=O)OC", "electron_affinity_kj_per_mol": 130}
{"radical": "CCC(N)C(=O)O[CH]C(=O)OC", "anion": "CCC(N)C(=O)O[CH-]C(=O)OC", "electron_affinity_kj_per_mol": 182}